Calculated enthalpies of isomers (isolated molecules, 298.15 K)

C10H21P (±0.2 kcal/mol):

isomer	enthalpy above the lowest of these (kcal/mol)
CC[C@H]1CCCC[C@H]1P(C)C	0.0
CC[C@H]1CCCC[C@@H]1P(C)C	0.1

C9H15NO (±0.2 kcal/mol):

isomer	enthalpy above the lowest of these (kcal/mol)
C=CO[C@H](/C=C\N)C1CCC1	0.0
C=CO[C@H](/C=C/N)C1CCC1	1.7

C7H15NO5S (±0.2 kcal/mol):

isomer	enthalpy above the lowest of these (kcal/mol)
CC(C)(O)NS(=O)(=O)[C@H]1CCO[C@@H]1O	0.0
CC(C)(O)NS(=O)(=O)[C@H]1CCO[C@H]1O	1.2

C11H14OSi (±0.6 kcal/mol):

isomer	enthalpy above the lowest of these (kcal/mol)
C[Si](C)(C)c1coc2ccccc12	0.0
CC#C[SiH2]OCc1ccc(C)cc1	29.8
CC(=O)C/C=C/c1cccc([SiH3])c1	39.2
C#CCCO[SiH2]c1ccc(C)cc1	40.6
C=CO[C@H](/C=C/[SiH3])c1ccccc1	64.2
C#CC[SiH2]Cc1ccc(OC)cc1	67.5
C#CCC[SiH2]c1ccc(OC)cc1	71.9

C7H9N3O2 (±0.5 kcal/mol):

isomer	enthalpy above the lowest of these (kcal/mol)
CNc1cc(N)ccc1[N+](=O)[O-]	0.0
O=[N+]([O-])[C@H]1CCc2c[nH]cc2N1	7.7

C13H17F3O2 (±0.8 kcal/mol):

isomer	enthalpy above the lowest of these (kcal/mol)
CC(C)(C)CC(O)(O)c1ccc(C(F)(F)F)cc1	0.0
CCCC(OC)(OC)c1ccc(C(F)(F)F)cc1	22.1
CCOc1c(C(C)C)cc(OC)cc1C(F)(F)F	25.7
C=C[C@]1(OC(F)(F)F)C[C@H]2[C@@H]3CCOCC[C@@]32C1	51.1